## Isomers, calculated (gas phase, 298.15 K)

### C12H12N2 (±1 kJ/mol)

| isomer | relative enthalpy (kJ/mol) |
| --- | --- |
| N#CC/C=C/C=N/Cc1ccccc1 | 0.0 |
| N#CC/C=C\C=N\Cc1ccccc1 | 8.4 |
| N#CC/C=C/C=N\Cc1ccccc1 | 11.6 |
| N#CC/C=C\C=N/Cc1ccccc1 | 27.1 |

### C9H8N2O4 (±3 kJ/mol)

| isomer | relative enthalpy (kJ/mol) |
| --- | --- |
| O=C(O)CC(=O)O/N=C/c1ccncc1 | 0.0 |
| NC(=O)CC(=O)c1cccc([N+](=O)[O-])c1 | 92.0 |
| COC(=O)COc1onc2cccnc12 | 107.7 |
| N=C(Cc1ccc([N+](=O)[O-])cc1)C(=O)O | 121.4 |
| CC(=O)Nc1cccc(C=O)c1[N+](=O)[O-] | 140.0 |
| N#CCC(O)(O)c1ccc([N+](=O)[O-])cc1 | 152.1 |
| O=C(O)/C=N/Cc1ccc([N+](=O)[O-])cc1 | 163.5 |
| O=C(O)[C@H]1N[C@@H]1c1ccc([N+](=O)[O-])cc1 | 180.9 |
| O=C(O)[C@H]1CN1c1ccc([N+](=O)[O-])cc1 | 213.4 |
| C=NOC(=O)Cc1ccc([N+](=O)[O-])cc1 | 303.6 |
| O=CC[C@H](N=O)c1ccc([N+](=O)[O-])cc1 | 397.9 |
| O=[N+]([O-])c1ccc([C@H]2C[C@@H]2[N+](=O)[O-])cc1 | 477.5 |

### C15H15NO (±1.1 kJ/mol)

| isomer | relative enthalpy (kJ/mol) |
| --- | --- |
| C=C/C=C/CO[C@H](C=C)c1ccc(C#N)cc1 | 0.0 |
| C=C/C=C\CO[C@H](C=C)c1ccc(C#N)cc1 | 4.1 |

### C3H7BrN2O3S (±1.9 kJ/mol)

| isomer | relative enthalpy (kJ/mol) |
| --- | --- |
| NC(=O)CS(=O)(=O)NCBr | 0.0 |
| NC(=O)CNS(=O)(=O)CBr | 12.7 |

### C9H15NO2 (±0.9 kJ/mol)

| isomer | relative enthalpy (kJ/mol) |
| --- | --- |
| O/N=C/[C@H]1CC[C@]2(O)CC[C@@H]2C1 | 0.0 |
| O/N=C/[C@H]1CC[C@@]2(O)CC[C@H]2C1 | 4.1 |
| O/N=C/[C@H]1CC[C@]2(O)CC[C@H]2C1 | 32.7 |
| O/N=C\[C@H]1CC[C@]2(O)CC[C@H]2C1 | 35.1 |

### C10H16N6O3S2 (±1.3 kJ/mol)

| isomer | relative enthalpy (kJ/mol) |
| --- | --- |
| C[C@]1(Oc2nncc(S)n2)C[C@@](S)(C(=O)O)NC[C@@H]1NN | 0.0 |
| C[C@]1(Oc2nncc(S)n2)C[C@](S)(C(=O)O)NC[C@@H]1NN | 2.8 |
| C[C@]1(Oc2nncc(S)n2)C[C@@](S)(C(=O)O)NC[C@H]1NN | 3.1 |
| C[C@]1(Oc2nncc(S)n2)C[C@](S)(C(=O)O)NC[C@H]1NN | 5.2 |